Geometry, calculated (isolated molecules, Å, at the energy minimum)

38
C11H23N3O
C 1.606 -1.304 -1.201
H 1.621 -3.913 1.951
H 0.052 2.500 0.800
H 0.676 1.224 -0.826
N -1.285 1.153 -1.515
C -1.153 2.032 -2.543
H 0.351 1.742 2.376
H 0.522 -2.605 0.104
H -2.042 1.299 -0.862
H 1.955 -2.120 -1.836
H -1.217 -0.082 3.120
C -0.512 -0.083 0.419
N -1.241 0.904 1.222
H 3.258 -1.679 1.026
H 1.498 0.060 1.192
N 2.187 -3.089 2.111
H 2.970 -3.156 0.113
H 3.025 -3.404 2.579
H -2.532 -0.531 2.017
C 0.398 -0.628 -1.840
C -1.911 0.297 2.358
H -2.556 1.037 2.830
H 0.493 -1.095 2.058
H -2.240 3.855 -2.493
C 2.520 -2.461 0.833
C 0.725 -0.706 1.067
C -2.386 2.842 -2.866
H -2.496 2.896 -3.945
H 2.428 -0.583 -1.132
C -0.128 0.490 -0.946
H -3.288 2.427 -2.423
H 0.655 -0.208 -2.811
H -0.404 -1.356 -1.992
C -0.426 2.028 1.656
C 1.291 -1.826 0.198
H -1.071 2.765 2.131
O -0.110 2.166 -3.164
H -1.235 -0.887 0.231

Structure: CC(=O)N[C@@H]1CC[C@@H](CN)C[C@H]1N(C)C

38
C11H23N3O
C -1.811 2.475 -0.570
H 1.541 1.825 0.319
H 3.434 0.255 -0.486
H -0.953 0.820 -1.381
H 0.074 -2.738 -1.571
H -0.579 -1.457 1.245
H -1.923 0.533 1.170
C -0.912 -2.739 -1.118
H -1.618 -3.122 -1.851
H 1.841 -0.764 1.885
C 1.911 -0.193 0.949
H 1.348 -1.864 -0.248
N -1.054 1.347 -0.528
C -2.721 -1.423 -0.343
H 3.962 0.376 1.189
H -1.411 2.606 -2.706
C 1.450 1.229 1.232
H 3.932 -2.026 1.269
H -2.878 -1.982 0.592
H -0.353 2.242 1.893
H -3.098 2.848 -2.217
C 3.363 -0.225 0.493
H 4.768 -1.610 -0.055
C -0.939 0.574 0.700
O -2.264 3.001 0.435
H 2.090 1.695 1.984
H -0.902 -3.427 -0.258
N 3.845 -1.599 0.355
H -3.112 -0.417 -0.214
N -1.318 -1.393 -0.737
C 0.999 -0.849 -0.082
C -2.061 3.039 -1.948
H -0.070 0.679 2.644
C 0.006 1.232 1.703
H -3.298 -1.906 -1.129
C -0.473 -0.843 0.332
H -1.918 4.116 -1.915
H 1.102 -0.315 -1.033

Structure: CC(=O)N[C@@H]1CC[C@H](CN)C[C@@H]1N(C)C

31
C9H18N2O2
H 3.000 -2.013 -1.943
H 3.293 -1.915 -0.196
H 0.491 1.961 -1.002
C 1.297 -1.405 -0.789
H -2.054 -2.112 0.380
N -1.733 -1.214 0.043
H -0.453 0.609 -1.612
C -0.569 -0.777 0.824
H -1.481 -1.348 -0.928
C 1.561 0.076 -1.044
C 0.700 -1.602 0.602
H -0.862 -0.855 1.872
H 2.321 0.429 -0.338
O 2.240 -3.592 -0.828
H 3.040 -4.106 -0.942
C -0.293 0.698 0.532
H 0.589 -1.770 -1.542
H 1.967 0.222 -2.047
C -1.506 2.781 0.957
C 2.566 -2.214 -0.959
N -1.514 1.448 0.724
H -3.669 2.731 1.192
H 1.448 -1.300 1.343
H 0.487 -2.658 0.772
O -0.471 3.415 1.095
C -2.862 3.441 1.022
H 0.434 1.068 1.258
H -2.371 0.958 0.523
H -3.040 3.959 0.081
H -2.849 4.182 1.816
C 0.291 0.899 -0.864

Structure: CC(=O)N[C@@H]1CC[C@@H](CO)C[C@@H]1N

42
C13H26N2O
C 2.444 1.814 -0.690
H -0.185 -0.183 1.959
H 0.686 2.043 -4.062
H -2.034 -4.018 3.264
C -1.506 1.133 -0.170
H -1.909 3.006 -1.937
H -1.018 1.912 0.419
H -2.166 1.717 -3.135
C 2.567 0.036 1.032
H 3.084 2.426 -0.054
C 0.145 -1.238 0.121
H -2.569 -0.705 0.143
O 0.647 -2.114 3.283
H -0.061 0.442 -3.887
C -0.564 0.667 -1.283
H 1.279 -0.446 -1.485
H -2.552 0.352 1.552
C 0.498 1.232 -3.361
H 1.459 0.829 -3.057
H 1.003 1.476 0.843
H 1.821 2.467 -1.294
H -1.135 3.109 -3.508
C -0.757 -0.804 1.269
H 3.283 0.696 1.522
N -1.231 -1.940 2.041
H -0.379 -4.560 3.611
C 1.611 0.865 0.171
H -1.107 -0.118 -1.848
H 2.064 -0.543 1.805
C -1.941 -0.022 0.728
H 3.136 -0.656 0.406
C -0.462 -2.531 2.990
C -1.073 -3.726 3.681
H 3.099 1.242 -1.353
H -2.403 1.575 -0.596
H 0.963 -1.841 0.510
C 0.675 -0.035 -0.671
H -2.104 -2.366 1.788
H -1.199 -3.486 4.735
H -0.438 -1.879 -0.548
C -1.429 2.423 -2.717
N -0.239 1.750 -2.218

Structure: CC(=O)N[C@@H]1CC[C@@H](N(C)C)[C@@H](C(C)C)C1

30
C9H16N2O3
N -0.932 -0.555 -0.666
H 0.952 3.301 0.276
O 1.400 2.346 2.054
C -2.148 -1.672 -2.447
C -0.307 -0.416 0.644
C 1.197 -0.137 0.543
O -1.351 -2.771 -0.485
C 0.784 2.338 0.767
H -0.606 0.643 2.470
H -1.059 0.263 -1.235
H -2.062 0.494 1.492
C 2.012 -1.189 -0.206
H -1.164 2.188 -0.111
O 3.065 -0.894 -0.745
H 1.122 1.295 -1.072
H 2.097 -3.128 -0.693
N 1.559 -2.468 -0.158
C -0.714 2.076 0.881
H 0.588 -2.692 0.003
H 1.038 3.077 2.558
C -0.990 0.689 1.451
H -1.601 -2.302 -3.144
H 1.584 -0.149 1.566
H -0.480 -1.366 1.145
H -3.145 -2.090 -2.331
C 1.471 1.248 -0.037
H -2.221 -0.666 -2.854
H 2.543 1.421 -0.061
C -1.452 -1.723 -1.112
H -1.178 2.839 1.510

Structure: CC(=O)N[C@@H]1CC[C@@H](O)C[C@@H]1C(N)=O